**Conformers (computed, gas phase, atoms numbered as in the SMILES, hydrogens last, machine-learned potential, ±0.1 kcal/mol)**

NCc1cc(S(N)(=O)=O)nnn1:

| conformer | shape | energy above the lowest (kcal/mol) |
| --- | --- | --- |
| 1 | H13-N1-C2-C3 80°; N1-C2-C3-C4 15°; C4-C5-S6-N7 127°; C5-S6-N7-H18 101° | 0.00 |
| 2 | H13-N1-C2-C3 161°; N1-C2-C3-C4 -18°; C4-C5-S6-N7 128°; C5-S6-N7-H18 -124° | 0.08 |
| 3 | H13-N1-C2-C3 -55°; N1-C2-C3-C4 -130°; C4-C5-S6-N7 126°; C5-S6-N7-H18 102° | 0.70 |
| 4 | H13-N1-C2-C3 -61°; N1-C2-C3-C4 173°; C4-C5-S6-N7 129°; C5-S6-N7-H18 101° | 0.82 |
| 5 | H13-N1-C2-C3 80°; N1-C2-C3-C4 19°; C4-C5-S6-N7 7°; C5-S6-N7-H18 113° | 2.69 |

NCc1cc(S)cc(Br)c1C(=O)N[C@@H]1CCSC1:

| conformer | shape | energy above the lowest (kcal/mol) |
| --- | --- | --- |
| 1 | H19-N1-C2-C3 -177°; N1-C2-C3-C4 97°; C4-C5-S6-H24 176°; C8-C10-C11-O12 58°; C10-C11-N13-C14 -175°; hydrogen bond N13-H···N1 2.08 Å | 0.00 |
| 2 | H19-N1-C2-C3 60°; N1-C2-C3-C4 96°; C4-C5-S6-H24 -180°; C8-C10-C11-O12 -112°; C10-C11-N13-C14 -174°; hydrogen bond N1-H···O12 2.22 Å | 0.05 |
| 3 | H19-N1-C2-C3 -177°; N1-C2-C3-C4 96°; C4-C5-S6-H24 -180°; C8-C10-C11-O12 57°; C10-C11-N13-C14 -176°; hydrogen bond N13-H···N1 2.07 Å | 0.22 |
| 4 | H19-N1-C2-C3 167°; N1-C2-C3-C4 -14°; C4-C5-S6-H24 -4°; C8-C10-C11-O12 -118°; C10-C11-N13-C14 -174° | 1.43 |

NCc1cc(S)ccc1O:

| conformer | shape | energy above the lowest (kcal/mol) |
| --- | --- | --- |
| 1 | H11-N1-C2-C3 175°; N1-C2-C3-C4 135°; C4-C5-S6-H16 94°; C8-C9-O10-H19 -161°; hydrogen bond O10-H···N1 1.85 Å | 0.00 |
| 2 | H11-N1-C2-C3 -55°; N1-C2-C3-C4 110°; C4-C5-S6-H16 42°; C8-C9-O10-H19 2° | 5.28 |
| 3 | H11-N1-C2-C3 -57°; N1-C2-C3-C4 111°; C4-C5-S6-H16 134°; C8-C9-O10-H19 2° | 5.36 |
| 4 | H11-N1-C2-C3 -60°; N1-C2-C3-C4 1°; C4-C5-S6-H16 81°; C8-C9-O10-H19 -1° | 6.18 |

NCc1cc(Sc2cc3ccccc3cn2)on1:

| conformer | shape | energy above the lowest (kcal/mol) |
| --- | --- | --- |
| 1 | H19-N1-C2-C3 176°; N1-C2-C3-C4 -46°; C4-C5-S6-C7 122°; C5-S6-C7-C8 149° | 0.00 |
| 2 | H19-N1-C2-C3 65°; N1-C2-C3-C4 49°; C4-C5-S6-C7 119°; C5-S6-C7-C8 150° | 0.04 |
| 3 | H19-N1-C2-C3 60°; N1-C2-C3-C4 -71°; C4-C5-S6-C7 117°; C5-S6-C7-C8 153° | 0.15 |
| 4 | H19-N1-C2-C3 177°; N1-C2-C3-C4 -48°; C4-C5-S6-C7 2°; C5-S6-C7-C8 -125° | 1.08 |
| 5 | H19-N1-C2-C3 175°; N1-C2-C3-C4 -55°; C4-C5-S6-C7 -121°; C5-S6-C7-C8 -84° | 1.64 |

NCc1cc2c([nH]1)CCSC2:

| conformer | shape | energy above the lowest (kcal/mol) |
| --- | --- | --- |
| 1 | H12-N1-C2-C3 69°; N1-C2-C3-C4 -143° | 0.00 |
| 2 | H12-N1-C2-C3 -55°; N1-C2-C3-C4 99° | 2.11 |
| 3 | H12-N1-C2-C3 178°; N1-C2-C3-C4 -24° | 2.92 |

NCc1cc2c(cc1CO)nnc1ccccc12:

| conformer | shape | energy above the lowest (kcal/mol) |
| --- | --- | --- |
| 1 | H19-N1-C2-C3 61°; N1-C2-C3-C4 -109°; C7-C8-C9-O10 105°; C8-C9-O10-H27 59°; hydrogen bond O10-H···N1 1.93 Å | 0.00 |
| 2 | H19-N1-C2-C3 -55°; N1-C2-C3-C4 130°; C7-C8-C9-O10 144°; C8-C9-O10-H27 80°; hydrogen bond O10-H···N1 1.97 Å | 2.45 |
| 3 | H19-N1-C2-C3 -58°; N1-C2-C3-C4 102°; C7-C8-C9-O10 -104°; C8-C9-O10-H27 59°; hydrogen bond N1-H···O10 2.19 Å | 2.75 |
| 4 | H19-N1-C2-C3 57°; N1-C2-C3-C4 -92°; C7-C8-C9-O10 115°; C8-C9-O10-H27 176°; hydrogen bond N1-H···O10 2.21 Å | 3.32 |
| 5 | H19-N1-C2-C3 66°; N1-C2-C3-C4 99°; C7-C8-C9-O10 -104°; C8-C9-O10-H27 57°; hydrogen bond N1-H···O10 2.16 Å | 3.33 |